Relaxed molecules, calculated positions (bohr). Atoms in the order of the SMILES, hydrogens last

atom	x (bohr)	y (bohr)	z (bohr)
N1	-3.364	-3.129	-8.166
C2	-2.607	-2.407	-5.766
C3	-4.211	-2.714	-3.693
C4	-3.476	-1.885	-1.322
C5	-1.134	-0.724	-0.928
C6	-0.471	0.120	1.599
C7	1.665	1.308	2.326
C8	2.009	2.029	4.921
N9	4.013	3.175	5.678
C10	4.017	3.741	8.311
O11	2.386	3.296	9.820
O12	6.172	4.895	8.963
C13	0.462	-0.427	-3.020
C14	-0.256	-1.246	-5.392
H15	-1.962	-3.440	-9.410
H16	-4.712	-4.466	-8.233
H17	-6.038	-3.597	-3.950
H18	-4.742	-2.136	0.265
H19	-1.875	-0.253	3.049
H20	3.169	1.768	1.020
H21	0.509	1.582	6.267
H22	7.160	5.034	7.438
H23	2.290	0.457	-2.794
H24	1.000	-0.987	-6.983

Bonds of each atom but hydrogen, with their lengths:
N1: C2 2.618, H15 1.900, H16 1.900
C2: N1 2.618, C3 2.639, C14 2.649
C3: C2 2.639, C4 2.617, H17 2.045
C4: C3 2.617, C5 2.644, H18 2.046
C5: C4 2.644, C6 2.745, C13 2.648
C6: C5 2.745, C7 2.550, H19 2.053
C7: C6 2.550, C8 2.715, H20 2.044
C8: C7 2.715, N9 2.429, H21 2.064
N9: C8 2.429, C10 2.693
C10: N9 2.693, O11 2.266, O12 2.530
O11: C10 2.266
O12: C10 2.530, H22 1.822
C13: C5 2.648, C14 2.610, H23 2.043
C14: C2 2.649, C13 2.610, H24 2.044

Double bonds: C6=C7, C8=N9, C10=O11
Aromatic bonds: C2:C3, C2:C14, C3:C4, C4:C5, C5:C13, C13:C14

SMILES: Nc1ccc(/C=C/C=N/C(=O)O)cc1


atom	x (bohr)	y (bohr)	z (bohr)
C1	4.078	-5.040	0.568
C2	2.614	-2.753	0.099
C3	1.377	-0.871	-0.283
C4	-0.028	1.368	-0.785
C5	-2.170	1.984	0.418
C6	-3.564	4.345	-0.133
Br7	-6.863	3.582	-1.643
H8	3.105	-6.260	1.906
H9	5.925	-4.576	1.344
H10	4.360	-6.092	-1.177
H11	0.711	2.621	-2.228
H12	-2.945	0.738	1.841
H13	-2.586	5.533	-1.487
H14	-4.014	5.416	1.556

Bonds of each atom but hydrogen, with their lengths:
C1: C2 2.756, H8 2.056, H9 2.056, H10 2.057
C2: C1 2.756, C3 2.284
C3: C2 2.284, C4 2.691
C4: C3 2.691, C5 2.533, H11 2.049
C5: C4 2.533, C6 2.797, H12 2.044
C6: C5 2.797, Br7 3.708, H13 2.050, H14 2.050
Br7: C6 3.708

Double bond: C4=C5
Triple bond: C2#C3

SMILES: CC#C/C=C/CBr


atom	x (bohr)	y (bohr)	z (bohr)
C1	-3.321	3.864	-0.489
C2	-0.622	2.933	-0.125
C3	-0.452	0.086	-0.318
C4	-1.764	-1.531	1.736
C5	0.474	-3.396	1.596
C6	2.048	-1.268	0.350
C7	3.800	-2.041	-1.746
Cl8	5.201	0.658	-3.240
H9	-3.444	5.911	-0.339
H10	-4.575	3.051	0.931
H11	-4.037	3.318	-2.342
H12	0.077	3.517	1.731
H13	0.624	3.793	-1.525
H14	-1.073	-0.536	-2.192
H15	-1.791	-0.528	3.537
H16	-3.645	-2.260	1.344
H17	1.177	-4.205	3.347
H18	0.099	-4.913	0.253
H19	3.079	-0.192	1.777
H20	2.790	-3.058	-3.219
H21	5.352	-3.203	-1.064

Bonds of each atom but hydrogen, with their lengths:
C1: C2 2.878, H9 2.056, H10 2.062, H11 2.060
C2: C1 2.878, C3 2.859, H12 2.067, H13 2.062
C3: C2 2.859, C4 2.925, C6 2.921, H14 2.070
C4: C3 2.925, C5 2.917, H15 2.062, H16 2.055
C5: C4 2.917, C6 2.925, H17 2.053, H18 2.060
C6: C3 2.921, C5 2.925, C7 2.839, H19 2.063
C7: C6 2.839, Cl8 3.388, H20 2.055, H21 2.055
Cl8: C7 3.388

SMILES: CC[C@@H]1CC[C@H]1CCl


atom	x (bohr)	y (bohr)	z (bohr)
C1	2.357	2.004	-4.163
N2	0.039	0.687	-3.501
C3	-0.483	-1.225	-5.402
C4	0.260	-0.439	-0.997
C5	-2.057	-1.968	-0.197
C6	-1.824	-2.048	2.671
C7	-1.089	0.682	3.350
Si8	0.503	1.024	6.479
C9	0.566	1.572	1.099
H10	3.995	0.716	-4.220
H11	2.753	3.490	-2.802
H12	2.146	2.865	-6.020
H13	-2.307	-2.102	-5.054
H14	0.971	-2.715	-5.439
H15	-0.541	-0.336	-7.256
H16	1.911	-1.718	-0.951
H17	-2.122	-3.839	-1.053
H18	-3.760	-0.933	-0.743
H19	-3.545	-2.664	3.616
H20	-0.319	-3.363	3.201
H21	-2.822	1.808	3.372
H22	-1.094	0.040	8.550
H23	2.895	-0.423	6.430
H24	1.098	3.702	7.010
H25	-0.087	3.395	0.397
H26	2.550	1.787	1.619

Bonds of each atom but hydrogen, with their lengths:
C1: N2 2.747, H10 2.085, H11 2.054, H12 2.058
N2: C1 2.747, C3 2.746, C4 2.754
C3: N2 2.746, H13 2.054, H14 2.082, H15 2.057
C4: N2 2.754, C5 2.889, C9 2.921, H16 2.089
C5: C4 2.889, C6 2.879, H17 2.059, H18 2.066
C6: C5 2.879, C7 2.908, H19 2.058, H20 2.068
C7: C6 2.908, Si8 3.527, C9 2.932, H21 2.067
Si8: C7 3.527, H22 2.794, H23 2.796, H24 2.794
C9: C4 2.921, C7 2.932, H25 2.060, H26 2.062

SMILES: CN(C)[C@@H]1CC[C@@H]([SiH3])C1


atom	x (bohr)	y (bohr)	z (bohr)
O1	-4.222	0.369	7.695
C2	-2.632	-1.674	8.354
C3	-2.541	-3.686	6.289
C4	-1.513	-2.647	3.868
C5	-2.819	-1.788	1.814
C6	-1.232	-0.769	-0.112
C7	1.273	-0.853	0.500
C8	3.514	0.005	-1.028
C9	2.730	1.215	-3.478
C10	2.161	3.785	-3.577
C11	1.347	4.893	-5.815
C12	1.085	3.435	-7.987
C13	1.651	0.870	-7.908
C14	2.466	-0.230	-5.663
S15	1.690	-2.187	3.447
H16	-3.668	0.989	6.079
H17	-0.716	-1.011	8.763
H18	-3.416	-2.475	10.080
H19	-4.451	-4.379	5.946
H20	-1.401	-5.273	6.945
H21	-4.853	-1.903	1.680
H22	-1.913	-0.010	-1.878
H23	4.629	1.341	0.080
H24	4.739	-1.612	-1.414
H25	2.356	4.921	-1.886
H26	0.917	6.889	-5.865
H27	0.453	4.293	-9.730
H28	1.461	-0.274	-9.589
H29	2.899	-2.229	-5.604

Bonds of each atom but hydrogen, with their lengths:
O1: C2 2.671, H16 1.817
C2: O1 2.671, C3 2.885, H17 2.068, H18 2.058
C3: C2 2.885, C4 2.828, H19 2.061, H20 2.061
C4: C3 2.828, C5 2.581, S15 3.263
C5: C4 2.581, C6 2.696, H21 2.042
C6: C5 2.696, C7 2.580, H22 2.039
C7: C6 2.580, C8 2.845, S15 3.262
C8: C7 2.845, C9 2.843, H23 2.063, H24 2.065
C9: C8 2.843, C10 2.634, C14 2.633
C10: C9 2.634, C11 2.627, H25 2.046
C11: C10 2.627, C12 2.629, H26 2.042
C12: C11 2.629, C13 2.628, H27 2.043
C13: C12 2.628, C14 2.629, H28 2.042
C14: C9 2.633, C13 2.629, H29 2.046
S15: C4 3.263, C7 3.262

Aromatic bonds: C4:C5, C4:S15, C5:C6, C6:C7, C7:S15, C9:C10, C9:C14, C10:C11, C11:C12, C12:C13, C13:C14

SMILES: OCCc1ccc(Cc2ccccc2)s1


atom	x (bohr)	y (bohr)	z (bohr)
C1	3.252	6.231	-3.091
C2	2.206	4.596	-1.459
C3	2.743	1.899	-1.616
C4	1.791	0.188	-0.021
O5	2.508	-2.282	-0.187
C6	0.865	-4.061	0.750
C7	-1.728	-3.670	0.898
C8	-3.256	-5.595	1.836
C9	-2.220	-7.884	2.595
C10	0.380	-8.252	2.408
C11	1.928	-6.346	1.492
C12	0.472	5.548	0.591
O13	-1.947	4.404	0.592
C14	-3.298	4.894	-1.657
H15	4.550	5.605	-4.539
H16	2.838	8.229	-2.989
H17	3.992	1.260	-3.105
H18	0.488	0.645	1.484
H19	-2.552	-1.910	0.269
H20	-5.274	-5.298	1.954
H21	-3.421	-9.368	3.318
H22	1.207	-10.026	2.991
H23	3.949	-6.589	1.344
H24	1.269	5.137	2.445
H25	0.278	7.602	0.404
H26	-3.471	6.928	-1.988
H27	-5.170	4.086	-1.420
H28	-2.380	4.034	-3.296

Bonds of each atom but hydrogen, with their lengths:
C1: C2 2.536, H15 2.043, H16 2.043
C2: C1 2.536, C3 2.754, C12 2.849
C3: C2 2.754, C4 2.525, H17 2.046
C4: C3 2.525, O5 2.577, H18 2.042
O5: C4 2.577, C6 2.597
C6: O5 2.597, C7 2.626, C11 2.627
C7: C6 2.626, C8 2.631, H19 2.043
C8: C7 2.631, C9 2.625, H20 2.043
C9: C8 2.625, C10 2.633, H21 2.041
C10: C9 2.633, C11 2.621, H22 2.042
C11: C6 2.627, C10 2.621, H23 2.041
C12: C2 2.849, O13 2.676, H24 2.059, H25 2.072
O13: C12 2.676, C14 2.669
C14: O13 2.669, H26 2.068, H27 2.053, H28 2.066

Double bonds: C1=C2, C3=C4
Aromatic bonds: C6:C7, C6:C11, C7:C8, C8:C9, C9:C10, C10:C11

SMILES: C=C(/C=C/Oc1ccccc1)COC